A relaxed molecule: calculated positions (pm); atoms in no particular order

H1: at (177.4, 76.1, 328.3)
H2: at (-318.9, 58.9, -275.9)
H3: at (158.7, -176.4, 349.9)
C4: at (180.3, 185.9, 6.6)
H5: at (48.6, 126.0, -278.1)
H6: at (162.4, -72.3, 56.8)
O7: at (-61.2, -198.3, 99.8)
C8: at (-127.7, -124.4, 5.7)
H9: at (-79.9, 72.4, 79.3)
C10: at (-131.3, 14.6, 4.1)
C11: at (163.6, 185.7, -113.2)
C12: at (-200.5, 79.6, -98.1)
C13: at (139.3, 182.5, -256.9)
C14: at (136.2, -59.7, 160.9)
C15: at (-193.1, -197.8, -93.3)
C16: at (192.0, 182.0, 148.6)
H17: at (-188.9, -305.7, -89.3)
C18: at (-261.6, -131.7, -194.0)
H19: at (165.0, -277.1, 197.2)
C20: at (170.6, 70.2, 220.3)
H21: at (-312.0, -189.2, -270.5)
H22: at (222.3, 135.0, -309.0)
H23: at (127.4, 283.1, -296.6)
C24: at (6.2, -126.6, 198.7)
H25: at (-202.2, 187.7, -99.4)
C26: at (-265.7, 7.6, -197.2)
H27: at (-58.2, -76.3, 270.0)
H28: at (216.8, 274.1, 199.4)
C29: at (134.0, -185.6, 245.1)

Bonds of each atom but hydrogen, with their lengths:
C4: C11 121.0, C16 142.5
O7: C8 136.9, C24 139.5
C8: O7 136.9, C10 139.1, C15 139.5
C10: C8 139.1, H9 107.9, C12 139.5
C11: C4 121.0, C13 145.8
C12: C10 139.5, H25 108.1, C26 138.8
C13: H5 108.9, C11 145.8, H22 108.9, H23 108.8
C14: H6 108.1, C20 146.9, C24 151.0, C29 151.5
C15: C8 139.5, H17 108.1, C18 138.6
C16: C4 142.5, C20 134.5, H28 108.1
C18: C15 138.6, H21 108.2, C26 139.4
C20: H1 108.4, C14 146.9, C16 134.5
C24: O7 139.5, C14 151.0, H27 108.4, C29 148.2
C26: H2 108.0, C12 138.8, C18 139.4
C29: H3 108.1, C14 151.5, H19 107.8, C24 148.2

Double bond: C16=C20
Triple bond: C4#C11
Aromatic bonds: C8:C10, C8:C15, C10:C12, C12:C26, C15:C18, C18:C26

SMILES: CC#C/C=C\[C@H]1C[C@@H]1Oc1ccccc1

Atoms in the order of the SMILES: C13, C11, C4, C16, C20, C14, C29, C24, O7, C8, C15, C18, C26, C12, C10